**Bond lengths and angles of NCc1cnc(S)c(B(O)OC(N)=O)c1 (computed, gas phase, atoms numbered as in the SMILES, hydrogens last)**

{"bond": "N1-C2", "length_angstrom": 1.464}
{"bond": "C2-C3", "length_angstrom": 1.506}
{"bond": "C3:C4", "length_angstrom": 1.390}
{"bond": "C4:N5", "length_angstrom": 1.334}
{"bond": "N5:C6", "length_angstrom": 1.335}
{"bond": "C6-S7", "length_angstrom": 1.771}
{"bond": "C6:C8", "length_angstrom": 1.409}
{"bond": "C8-B9", "length_angstrom": 1.558}
{"bond": "B9-O10", "length_angstrom": 1.344}
{"bond": "B9-O11", "length_angstrom": 1.396}
{"bond": "O11-C12", "length_angstrom": 1.353}
{"bond": "C12-N13", "length_angstrom": 1.343}
{"bond": "C12=O14", "length_angstrom": 1.214}
{"bond": "C8:C15", "length_angstrom": 1.397}
{"bond": "C15:C3", "length_angstrom": 1.389}

{"angle": "N1-C2-C3", "value_degrees": 115.0}
{"angle": "C2-C3-C4", "value_degrees": 121.5}
{"angle": "C2-C3-C15", "value_degrees": 122.2}
{"angle": "C4-C3-C15", "value_degrees": 116.3}
{"angle": "C3-C4-N5", "value_degrees": 124.5}
{"angle": "C4-N5-C6", "value_degrees": 118.0}
{"angle": "N5-C6-S7", "value_degrees": 114.5}
{"angle": "N5-C6-C8", "value_degrees": 123.5}
{"angle": "S7-C6-C8", "value_degrees": 122.0}
{"angle": "C6-C8-B9", "value_degrees": 126.7}
{"angle": "C6-C8-C15", "value_degrees": 116.1}
{"angle": "B9-C8-C15", "value_degrees": 117.2}
{"angle": "C8-B9-O10", "value_degrees": 119.9}
{"angle": "C8-B9-O11", "value_degrees": 117.4}